Proton affinities of CS(=O)(=O)CNCBr, computed (gas phase, 298.15 K, ±0.5 kcal/mol)

| ion formed | atom | proton affinity (kcal/mol) |
| --- | --- | --- |
| CS(=O)(=O)C[NH2+]CBr | N | 202.2 |
| CS(=O)(=[OH+])CNCBr | O | 195.5 |